Computed isomers (isolated molecules, 298.15 K, machine-learned potential, ±0.3 kcal/mol)

**C5H14O2Si**

isomer: relative enthalpy (kcal/mol)
- CC(C)[SiH2]OCCO: 0.0
- COCC[SiH2]CCO: 30.8

**C7H11NO3S**

- CC(=O)O[C@H](CC#N)C[S@](C)=O: 0.0
- CC(=O)O[C@H](CC#N)C[S@@](C)=O: 0.2